**Electron affinities of radicals, computed (isolated molecules, 298.15 K, from a machine-learned potential, ±0.5 kcal/mol)**

radical,anion,electron affinity (kcal/mol)
N#C[C](N)Cc1cccs1,N#C[C-](N)Cc1cccs1,27.3
CC(=O)N[C](O)C(=O)OCF,CC(=O)N[C-](O)C(=O)OCF,40.6
COC(=O)[CH]N=CCN(C)C,COC(=O)[CH-]N=CCN(C)C,43.9
N#CC([NH])Cc1cccs1,N#CC([NH-])Cc1cccs1,45.3
[CH2]C(=O)NC(O)C(=O)OCF,[CH2-]C(=O)NC(O)C(=O)OCF,51.9
[CH2]C(=O)c1cncc(-c2ccccc2)c1,[CH2-]C(=O)c1cncc(-c2ccccc2)c1,54.0
CC(=O)NC([O])C(=O)OCF,CC(=O)NC([O-])C(=O)OCF,73.3
[C]#Cc1cccc(C=C)c1,[C-]#Cc1cccc(C=C)c1,74.8
CC(=O)[N]C(O)C(=O)OCF,CC(=O)[N-]C(O)C(=O)OCF,79.3
COC[N]S(=O)(=O)c1cccc(F)c1,COC[N-]S(=O)(=O)c1cccc(F)c1,81.5